## Deprotonation enthalpies of CC(C)(C)c1ccc(OS(=O)(=O)O)cc1, calculated (isolated molecules, 298.15 K, machine-learned potential, ±0.6 kcal/mol)

ion formed	atom	deprotonation enthalpy (kcal/mol)
CC(C)(C)c1ccc(OS(=O)(=O)[O-])cc1	O	306.7